**Reaction energies, computed (isolated molecules, 298.15 K, machine-learned potential, ±3 kJ/mol)**

reaction: type; heat of reaction (kJ/mol)
CC(=O)CC=NCF + chlorine, ClCl = O=C(CCl)CC=NCF + hydrogen chloride, Cl: chlorination of a saturated carbon; -106.9
CC(=O)CC=NCN + water, O = CC(O)(O)CC=NCN: hydration of the carbonyl group; -34.7
CC(=O)CC=NCO + water, O = CC(O)(O)CC=NCO: hydration of the carbonyl group; -32.0
CC(=O)CC=NC[N+](=O)[O-] + methylamine, CN = CN=C(C)CC=NC[N+](=O)[O-] + water, O: imine formation with methylamine; -5.0
CC(=O)CN=CCBr + chlorine, ClCl = O=C(CCl)CN=CCBr + hydrogen chloride, Cl: chlorination of a saturated carbon; -101.7
CC(=O)CN=CCC#N + methane, C = acetone, CC(C)=O + CN=CCC#N: exchange of groups with methane; 7.2